Bonds broken and formed, computed (isolated molecules, 298.15 K, bond dissociation enthalpies in kcal/mol, from a machine-learned potential, ±0.5 kcal/mol)

O=C1CC(Cl)CCN1Br + hydrogen sulfide, S -> O=C1CC(Cl)CCN1S + hydrogen bromide, Br; broken N-Br in O=C1CC(Cl)CCN1Br 54.0, S-H in hydrogen sulfide, S 90.9; formed N-S in O=C1CC(Cl)CCN1S 69.0, Br-H in hydrogen bromide, Br 87.2; ΔH 144.9 - 156.2 = -11.3 kcal/mol

CNC(=O)COO + hydrogen sulfide, S -> methanethiol, CS + NC(=O)COO; broken C-N in CNC(=O)COO 96.2, S-H in hydrogen sulfide, S 90.9; formed C-S in methanethiol, CS 74.4, N-H in NC(=O)COO 113.4; ΔH 187.1 - 187.8 = -0.7 kcal/mol